Calculated conformers of N[C@@](O)([SiH3])Cc1ccco1 (gas phase, atoms numbered as in the SMILES, hydrogens last, machine-learned potential, ±0.4 kJ/mol)

conformer: shape | energy above the lowest (kJ/mol)
1: H11-N1-C2-O3 60°; N1-C2-O3-H13 -167°; N1-C2-C5-C6 -171°; C2-C5-C6-C7 116° | 0.00
2: H11-N1-C2-O3 -49°; N1-C2-O3-H13 -77°; N1-C2-C5-C6 58°; C2-C5-C6-C7 -106° | 0.38
3: H11-N1-C2-O3 -74°; N1-C2-O3-H13 -38°; N1-C2-C5-C6 -76°; C2-C5-C6-C7 -111° | 4.61
4: H11-N1-C2-O3 -63°; N1-C2-O3-H13 67°; N1-C2-C5-C6 -170°; C2-C5-C6-C7 -83° | 9.75
5: H11-N1-C2-O3 -64°; N1-C2-O3-H13 54°; N1-C2-C5-C6 57°; C2-C5-C6-C7 -87° | 11.46